Electron affinities of radicals (computed, isolated molecules, 298.15 K, from a machine-learned potential, ±0.6 kcal/mol)

radical: anion | electron affinity (kcal/mol)
- O=C1OCC[C]1c1ccccc1: O=C1OCC[C-]1c1ccccc1 | 47.0
- [C]#Cc1c(SC)cccc1N(C)C: [C-]#Cc1c(SC)cccc1N(C)C | 69.7